Calculated forces (±0.9 kJ/mol/Å), one bond to hydrogen stretched or pressed. Atoms in the order of the SMILES, hydrogens last

molecule	bond	relaxed length (Å)	length (Å)	force on H, away from its neighbour (kJ/mol/Å)	energy above the relaxed shape (kJ/mol)
C=C[C@@H](CC)S/C=C\CC(=O)O	C5–H21	1.087	0.956	622.5	35.9
C=C/C(C)=C/c1ccccc1	C1–H13	1.080	1.296	-406.5	53.7
CO/C(CCC(=O)O)=N/CCN	C1–H14	1.088	1.002	359.8	14.3
C=CCC[SiH2]c1ccc(N)cc1	Si5–H20	1.479	1.626	-185.2	15.1
CC[C@@H]1[C@@H]2C=CC=C[C@@H]21	C1–H12	1.090	1.418	-428.9	95.2
N#CC[C@@](O)(C#N)CBr	C3–H11	1.088	1.197	-257.8	15.5
CCC/N=C/F	C3–H13	1.090	0.959	612.3	35.1